Electron affinities of radicals (calculated, isolated molecules, 298.15 K, ±0.6 kcal/mol)

{"radical": "[O]P(=O)(O)C1CC(C2CC2)CO1", "anion": "O=P([O-])(O)C1CC(C2CC2)CO1", "electron_affinity_kcal_per_mol": 101.2}
{"radical": "COP(=O)(OC)c1cccc([CH]C(C)=O)c1", "anion": "COP(=O)(OC)c1cccc([CH-]C(C)=O)c1", "electron_affinity_kcal_per_mol": 53.8}
{"radical": "[CH2]C(=O)Cc1cccc(P(=O)(OC)OC)c1", "anion": "[CH2-]C(=O)Cc1cccc(P(=O)(OC)OC)c1", "electron_affinity_kcal_per_mol": 54.8}
{"radical": "[C]#Cc1ccccc1S", "anion": "[C-]#Cc1ccccc1S", "electron_affinity_kcal_per_mol": 80.0}
{"radical": "C#Cc1ccccc1[S]", "anion": "C#Cc1ccccc1[S-]", "electron_affinity_kcal_per_mol": 58.6}
{"radical": "[CH2]C(=O)N1CCC(N(C)C)CC1", "anion": "[CH2-]C(=O)N1CCC(N(C)C)CC1", "electron_affinity_kcal_per_mol": 38.4}
{"radical": "[CH2]C(=O)Nc1ccnc([N+](=O)[O-])n1", "anion": "[CH2-]C(=O)Nc1ccnc([N+](=O)[O-])n1", "electron_affinity_kcal_per_mol": 63.8}
{"radical": "CC(=O)[N]c1ccnc([N+](=O)[O-])n1", "anion": "CC(=O)[N-]c1ccnc([N+](=O)[O-])n1", "electron_affinity_kcal_per_mol": 94.0}